**Enthalpies of isomers (computed, isolated molecules, 298.15 K)**

C9H14 (±0.8 kJ/mol)

isomer,enthalpy above the lowest of these (kJ/mol)
C#C[C@@H]1CCCC[C@@H]1C,1
C#C[C@@H]1CCCC[C@H]1C,0

C6H7F6N (±1 kJ/mol)

isomer,enthalpy above the lowest of these (kJ/mol)
CN(/C=C\C(F)(F)F)CC(F)(F)F,22
CN(/C=C/C(F)(F)F)CC(F)(F)F,0

C7H8FNO2 (±2 kJ/mol)

isomer,enthalpy above the lowest of these (kJ/mol)
C=C[C@@H](F)OC(=O)CCC#N,47
N#CC[C@@H](O)/C=C\C(=O)CF,110
O/N=C(/CF)Cc1ccco1,221
N#CCC(=O)/C=C/[C@@H](O)CF,106
O=C(Cc1ccco1)NCF,17
N#CC[C@@H]1C(=O)OC[C@H]1CF,0
O/N=C(/CCF)c1ccco1,209
O=[N+]([O-])/C=C/C=C/C=C/CF,397

C13H19O4P (±1.2 kJ/mol)

isomer,enthalpy above the lowest of these (kJ/mol)
COP(=O)(OC)[C@@H]1C[C@H](Cc2ccccc2)CO1,0
COP(=O)(OC)[C@@H]1C[C@@H](Cc2ccccc2)CO1,0

C6H12O3S2 (±0.9 kJ/mol)

isomer,enthalpy above the lowest of these (kJ/mol)
CS[C@@H](C[S@](C)=O)OC(C)=O,0
CS[C@@H](C[S@@](C)=O)OC(C)=O,0

C14H11FN4O (±1.3 kJ/mol)

isomer,enthalpy above the lowest of these (kJ/mol)
CC(=O)N/C(=N\C#Cc1cc(F)n[nH]1)c1ccccc1,1
CC(=O)N/C(=N/C#Cc1cc(F)n[nH]1)c1ccccc1,0

C9H15ClO3 (±1 kJ/mol)

isomer,enthalpy above the lowest of these (kJ/mol)
CO[C@@]1(Cl)[C@H](C)CCC[C@@H]1C(=O)O,16
CO[C@]1(Cl)[C@@H](C(=O)O)CCC[C@@H]1C,2
CO[C@@]1(Cl)[C@@H](C)CCC[C@H]1C(=O)O,9
CO[C@@]1(Cl)[C@@H](C(=O)O)CCC[C@@H]1C,0

C12H24B2N2O5S (±1.3 kJ/mol)

isomer,enthalpy above the lowest of these (kJ/mol)
C=CCC(C)(C)[C@@]1(C(C)=O)CS[C@@H](N)N(B(O)OB(O)O)C1,0
C=CCC(C)(C)[C@@]1(C(C)=O)CS[C@H](N)N(B(O)OB(O)O)C1,1